# Calculated conformers (isolated molecules, atoms numbered as in the SMILES, hydrogens last, machine-learned potential, ±0.1 kcal/mol)

## FC(F)(F)O[C@@H]1SCN[C@@H]1CCC[C@]12CCCC[C@@H]1CCCC2

| conformer | shape | energy above the lowest (kcal/mol) |
| --- | --- | --- |
| 1 | F1-C2-O5-C6 72°; C2-O5-C6-S7 -78°; N9-C10-C11-C12 167°; C10-C11-C12-C13 78°; C11-C12-C13-C14 165°; C13 on C14 axial; C23 on C14 equatorial; C20 on C19 equatorial; C13 on C14 axial; C15 on C14 equatorial; C18 on C19 equatorial | 0.00 |
| 2 | F1-C2-O5-C6 176°; C2-O5-C6-S7 -94°; N9-C10-C11-C12 -39°; C10-C11-C12-C13 -178°; C11-C12-C13-C14 -106°; C13 on C14 axial; C23 on C14 equatorial; C20 on C19 equatorial; C13 on C14 axial; C15 on C14 equatorial; C18 on C19 equatorial | 2.86 |
| 3 | F1-C2-O5-C6 65°; C2-O5-C6-S7 -145°; N9-C10-C11-C12 56°; C10-C11-C12-C13 180°; C11-C12-C13-C14 178°; C13 on C14 axial; C23 on C14 equatorial; C20 on C19 equatorial; C13 on C14 axial; C15 on C14 equatorial; C18 on C19 equatorial | 2.86 |
| 4 | F1-C2-O5-C6 -65°; C2-O5-C6-S7 -94°; N9-C10-C11-C12 66°; C10-C11-C12-C13 -178°; C11-C12-C13-C14 -178°; C13 on C14 axial; C23 on C14 equatorial; C20 on C19 equatorial; C13 on C14 axial; C15 on C14 equatorial; C18 on C19 equatorial | 3.56 |
| 5 | F1-C2-O5-C6 176°; C2-O5-C6-S7 -94°; N9-C10-C11-C12 -39°; C10-C11-C12-C13 -178°; C11-C12-C13-C14 176°; C13 on C14 axial; C23 on C14 equatorial; C20 on C19 equatorial; C13 on C14 axial; C15 on C14 equatorial; C18 on C19 equatorial | 4.71 |

## FC(F)(F)O[C@@H]1SCN[C@@H]1CCC[C@]12CCCC[C@H]1CCCC2

| conformer | shape | energy above the lowest (kcal/mol) |
| --- | --- | --- |
| 1 | F1-C2-O5-C6 -64°; C2-O5-C6-S7 -96°; N9-C10-C11-C12 80°; C10-C11-C12-C13 -70°; C11-C12-C13-C14 -179°; C13 on C14 equatorial; C23 on C14 axial; C20 on C19 equatorial; C13 on C14 axial; C15 on C14 equatorial; C18 on C19 axial | 0.00 |
| 2 | F1-C2-O5-C6 57°; C2-O5-C6-S7 -89°; N9-C10-C11-C12 177°; C10-C11-C12-C13 -58°; C11-C12-C13-C14 -65°; C13 on C14 equatorial; C23 on C14 axial; C20 on C19 equatorial; C13 on C14 axial; C15 on C14 equatorial; C18 on C19 axial | 1.01 |
| 3 | F1-C2-O5-C6 177°; C2-O5-C6-S7 -90°; N9-C10-C11-C12 -179°; C10-C11-C12-C13 -177°; C11-C12-C13-C14 -169°; C13 on C14 equatorial; C23 on C14 axial; C20 on C19 equatorial; C13 on C14 axial; C15 on C14 equatorial; C18 on C19 axial | 2.76 |
| 4 | F1-C2-O5-C6 55°; C2-O5-C6-S7 -96°; N9-C10-C11-C12 70°; C10-C11-C12-C13 177°; C11-C12-C13-C14 -180°; C13 on C14 equatorial; C23 on C14 axial; C20 on C19 equatorial; C13 on C14 axial; C15 on C14 equatorial; C18 on C19 axial | 3.28 |
| 5 | F1-C2-O5-C6 55°; C2-O5-C6-S7 -97°; N9-C10-C11-C12 62°; C10-C11-C12-C13 59°; C11-C12-C13-C14 168°; C13 on C14 equatorial; C23 on C14 axial; C20 on C19 equatorial; C13 on C14 axial; C15 on C14 equatorial; C18 on C19 axial | 4.27 |